**Conformers, calculated (isolated molecules, atoms numbered as in the SMILES, hydrogens last, ±0.4 kJ/mol)**

CO[C@@H]1CCC[C@@H](OC[C@@H]2CCc3nc[nH]c32)CCO1:

conformer: shape | energy above the lowest (kJ/mol)
1: C1-O2-C3-C4 -173°; C6-C7-O8-C9 -78°; C7-O8-C9-C10 -180°; O8-C9-C10-C11 173° | 0.00
2: C1-O2-C3-C4 -173°; C6-C7-O8-C9 -80°; C7-O8-C9-C10 174°; O8-C9-C10-C11 172° | 0.02
3: C1-O2-C3-C4 -171°; C6-C7-O8-C9 -157°; C7-O8-C9-C10 93°; O8-C9-C10-C11 49° | 5.25
4: C1-O2-C3-C4 -176°; C6-C7-O8-C9 -149°; C7-O8-C9-C10 88°; O8-C9-C10-C11 173° | 18.18
5: C1-O2-C3-C4 -171°; C6-C7-O8-C9 -151°; C7-O8-C9-C10 -171°; O8-C9-C10-C11 59° | 18.74

CO[C@@H]1CCC[C@@H](OC[C@H]2CCc3nc[nH]c32)CCO1:

1: C1-O2-C3-C4 -172°; C6-C7-O8-C9 -164°; C7-O8-C9-C10 171°; O8-C9-C10-C11 -174° | 0.00
2: C1-O2-C3-C4 -172°; C6-C7-O8-C9 -80°; C7-O8-C9-C10 -87°; O8-C9-C10-C11 -173° | 1.01
3: C1-O2-C3-C4 -172°; C6-C7-O8-C9 -81°; C7-O8-C9-C10 -90°; O8-C9-C10-C11 -174° | 1.03
4: C1-O2-C3-C4 -173°; C6-C7-O8-C9 -80°; C7-O8-C9-C10 177°; O8-C9-C10-C11 67° | 5.52
5: C1-O2-C3-C4 -173°; C6-C7-O8-C9 65°; C7-O8-C9-C10 -175°; O8-C9-C10-C11 -175° | 5.88

CO[C@@H]1CCC[C@H](OC[C@@H]2CCc3nc[nH]c32)CCO1:

1: C1-O2-C3-C4 -171°; C6-C7-O8-C9 84°; C7-O8-C9-C10 -168°; O8-C9-C10-C11 176° | 0.00
2: C1-O2-C3-C4 -171°; C6-C7-O8-C9 161°; C7-O8-C9-C10 -177°; O8-C9-C10-C11 174° | 1.73
3: C1-O2-C3-C4 -168°; C6-C7-O8-C9 -61°; C7-O8-C9-C10 -170°; O8-C9-C10-C11 175° | 8.11
4: C1-O2-C3-C4 -170°; C6-C7-O8-C9 95°; C7-O8-C9-C10 91°; O8-C9-C10-C11 55° | 8.35
5: C1-O2-C3-C4 -177°; C6-C7-O8-C9 85°; C7-O8-C9-C10 90°; O8-C9-C10-C11 174° | 8.44

COC(=O)CC[C@@H](C)Cc1ccccc1:

1: C1-O2-C3-O4 1°; O2-C3-C5-C6 -161°; C3-C5-C6-C7 65°; C5-C6-C7-C8 64°; C6-C7-C9-C10 172° | 0.00
2: C1-O2-C3-O4 2°; O2-C3-C5-C6 62°; C3-C5-C6-C7 57°; C5-C6-C7-C8 69°; C6-C7-C9-C10 64° | 0.49
3: C1-O2-C3-O4 1°; O2-C3-C5-C6 -170°; C3-C5-C6-C7 178°; C5-C6-C7-C8 64°; C6-C7-C9-C10 64° | 1.91
4: C1-O2-C3-O4 2°; O2-C3-C5-C6 -159°; C3-C5-C6-C7 62°; C5-C6-C7-C8 59°; C6-C7-C9-C10 57° | 2.02
5: C1-O2-C3-O4 -1°; O2-C3-C5-C6 178°; C3-C5-C6-C7 172°; C5-C6-C7-C8 61°; C6-C7-C9-C10 172° | 2.11

C=CC/N=C/CF:

1: C1-C2-C3-N4 -126°; C2-C3-N4-C5 120°; N4-C5-C6-F7 -138° | 0.00
2: C1-C2-C3-N4 -4°; C2-C3-N4-C5 117°; N4-C5-C6-F7 -138° | 0.67
3: C1-C2-C3-N4 3°; C2-C3-N4-C5 -118°; N4-C5-C6-F7 177° | 2.54

C=CC/N=C\CF:

1: C1-C2-C3-N4 127°; C2-C3-N4-C5 -92°; N4-C5-C6-F7 179° | 0.00
2: C1-C2-C3-N4 -6°; C2-C3-N4-C5 93°; N4-C5-C6-F7 -175° | 0.16
3: C1-C2-C3-N4 120°; C2-C3-N4-C5 97°; N4-C5-C6-F7 -177° | 4.37
4: C1-C2-C3-N4 -124°; C2-C3-N4-C5 115°; N4-C5-C6-F7 -58° | 7.71